## Bond strengths, computed (gas phase, 298.15 K, ±2 kJ/mol)

### C#Cc1ncccc1[N+](=O)[O-]

bond,radicals formed,bond dissociation enthalpy (kJ/mol)
C-N,C#Cc1[c]cccn1 + O=[N+][O-],283.4
C-H,C#Cc1n[c]ccc1[N+](=O)[O-] + [H],452.2
C-H,C#Cc1nc[c]cc1[N+](=O)[O-] + [H],478.6
C-H,C#Cc1ncc[c]c1[N+](=O)[O-] + [H],482.6
C-C,[C]#C + O=[N+]([O-])c1[c]nccc1,545.2
C-H,[C]#Cc1ncccc1[N+](=O)[O-] + [H],561.0

### OC1C2CCCC12

bond,radicals formed,bond dissociation enthalpy (kJ/mol)
O-H,[O]C1C2CCCC12 + [H],380.2
C-H,OC1C2[CH]CCC12 + [H],404.1
C-H,OC1C2C[CH]CC12 + [H],406.8
C-O,[OH] + [CH]1C2CCCC12,421.0
C-H,O[C]1C2CCCC12 + [H],422.2
C-H,OC1[C]2CCCC21 + [H],453.4

### O=[N+]([O-])C=CCCc1ccccc1

bond,radicals formed,bond dissociation enthalpy (kJ/mol)
C-C,[CH2]C=C[N+](=O)[O-] + [CH2]c1ccccc1,261.8
C-N,O=[N+][O-] + [CH]=CCCc1ccccc1,304.7
C-H,O=[N+]([O-])C=C[CH]Cc1ccccc1 + [H],355.4
C-H,O=[N+]([O-])C=CC[CH]c1ccccc1 + [H],372.8
C-C,[CH2]CC=C[N+](=O)[O-] + [c]1ccccc1,433.5
C-C,[CH]=C[N+](=O)[O-] + [CH2]Cc1ccccc1,442.1
C-H,O=[N+]([O-])C=[C]CCc1ccccc1 + [H],457.5
C-H,O=[N+]([O-])C=CCCc1c[c]ccc1 + [H],471.5
C-H,O=[N+]([O-])C=CCCc1[c]cccc1 + [H],471.6
C-H,O=[N+]([O-])C=CCCc1cc[c]cc1 + [H],473.2
C-H,O=[N+]([O-])[C]=CCCc1ccccc1 + [H],489.7